## Geometry, computed (isolated molecules, Å, at the energy minimum)

25
C12H11NO
H 3.387 2.801 2.213
O 0.944 -0.882 2.231
C 1.013 0.370 1.723
N 0.440 0.509 0.574
C -0.992 0.018 -1.887
H 2.119 1.020 3.445
C -1.678 -0.217 -3.073
H -1.135 -3.103 -0.571
H 1.231 3.364 3.393
C 2.460 2.464 1.778
C 0.252 -1.594 1.287
C -1.284 -2.290 -1.269
H -1.830 0.593 -3.772
C -0.062 -0.757 0.269
H -0.607 1.000 -1.655
C -0.788 -1.017 -0.974
C -1.969 -2.522 -2.453
C 1.708 1.383 2.516
H 0.084 -2.633 1.497
H 0.310 2.958 1.862
C -2.169 -1.485 -3.361
H 2.434 2.401 0.701
H -2.702 -1.667 -4.283
C 1.183 2.798 2.476
H -2.347 -3.511 -2.669

Structure: c1ccc(-c2coc(C3CC3)n2)cc1

26
C10H12BrNO2
O -2.743 1.061 2.414
C -0.721 -0.273 -1.367
H -0.266 1.759 0.632
C -1.707 0.985 1.543
H 4.371 -1.391 -3.407
H -1.475 -1.092 1.830
C 1.791 -1.142 -0.559
C 0.753 -1.011 0.364
C -0.511 -0.581 -0.020
H 3.726 -2.395 -2.090
H 0.134 -0.164 -3.340
C -1.611 -0.413 0.986
H -1.698 0.064 -1.690
H -2.048 2.622 3.579
Br -4.420 2.204 4.189
C 0.296 -0.395 -2.297
H -3.147 3.082 2.246
C -2.915 2.333 2.995
H 0.941 -1.254 1.401
H 4.235 -0.718 -1.769
O 2.493 -0.924 -2.878
C 1.560 -0.832 -1.895
H -2.581 -0.657 0.550
H 2.757 -1.485 -0.223
C 3.776 -1.385 -2.500
N -0.988 2.000 1.304

Structure: COc1ccc(CC(=N)OCBr)cc1